Bond lengths and angles of NNCC(=O)c1cnc2cccc(/N=C/c3cnns3)c2c1F, computed (gas phase, atoms numbered as in the SMILES, hydrogens last)

bond: length (Å)
- N1-N2: 1.432
- N2-C3: 1.441
- C3-C4: 1.523
- C4=O5: 1.216
- C4-C6: 1.494
- C6:C7: 1.421
- C7:N8: 1.306
- N8:C9: 1.366
- C9:C10: 1.413
- C10:C11: 1.369
- C11:C12: 1.408
- C12:C13: 1.378
- C13-N14: 1.406
- N14=C15: 1.275
- C15-C16: 1.452
- C16:C17: 1.374
- C17:N18: 1.361
- N18:N19: 1.290
- N19:S20: 1.680
- C13:C21: 1.427
- C21:C22: 1.415
- C22-F23: 1.331
- C22:C6: 1.371
- C21:C9: 1.420
- S20:C16: 1.695

angle: value (degrees)
- N1-N2-C3: 109.0
- N2-C3-C4: 113.2
- C3-C4-O5: 120.0
- C3-C4-C6: 120.9
- O5-C4-C6: 119.1
- C4-C6-C7: 117.7
- C4-C6-C22: 125.7
- C7-C6-C22: 116.6
- C6-C7-N8: 125.0
- C7-N8-C9: 117.7
- N8-C9-C10: 117.1
- N8-C9-C21: 123.2
- C10-C9-C21: 119.7
- C9-C10-C11: 120.2